Tautomeric equilibria (computed, gas phase, 298.15 K, from a machine-learned potential, ±2 kJ/mol):

tautomer A: tautomer B | ΔH (A to B) (kJ/mol) | ΔG (A to B) (kJ/mol)
- CC(C)CC(=O)OC(O)=CC(N)=O: CC(C)CC(=O)OC(=O)CC(N)=O | -24 | -27
- CC(C)C=C(O)OC(=O)CC(N)=O: CC(C)CC(=O)OC(=O)CC(N)=O | -72 | -74
- CC(C)C=C(O)OC(O)=CC(N)=O: CC(C)CC(=O)OC(=O)CC(N)=O | -110 | -112
- CC(C)C=C(O)OC(=O)CC(=N)O: CC(C)CC(=O)OC(=O)CC(N)=O | -127 | -130
- CC(C)(C)C=C(O)CC(F)F: CC(C)(C)CC(O)=CC(F)F | -6 | -4
- CC(C)(C)CC(=O)CC(F)F: CC(C)(C)CC(O)=CC(F)F | 41 | 41
- C=C(O)NCOc1cccc(N(C)C)c1: CC(=O)NCOc1cccc(N(C)C)c1 | -114 | -115
- CC(O)=NCOc1cccc(N(C)C)c1: CC(=O)NCOc1cccc(N(C)C)c1 | -53 | -55
- CCC=C(O)c1cccc(CO)c1: CCCC(=O)c1cccc(CO)c1 | -48 | -48
- CNC(=N)CC(C)(C)C: CN=C(N)CC(C)(C)C | 4 | 5
- C=CC(CCO)OC(=C)O: C=CC(CCO)OC(C)=O | -122 | -125
- CS(=O)CC(N)=C1CO1: CS(=O)CC(=N)C1CO1 | -51 | -50
- CS(=O)C=C(N)C1CO1: CS(=O)CC(=N)C1CO1 | -1 | -1
- NN=c1cncn[nH]1: NNc1cncnn1 | -9 | -9
- N=NC1=CNC=NN1: NNc1cncnn1 | -62 | -64
- N=NC1=CN=CNN1: NNc1cncnn1 | -106 | -107
- C=C(O)Oc1cc(Br)n[nH]1: CC(=O)Oc1cc(Br)[nH]n1 | -115 | -115
- CC(=O)Oc1cc(Br)n[nH]1: CC(=O)Oc1cc(Br)[nH]n1 | 1 | 0
- C=C(O)OCC(=O)CC(O)F: CC(=O)OCC(=O)CC(O)F | -115 | -117
- CC(=O)OCC(O)=CC(O)F: CC(=O)OCC(=O)CC(O)F | -42 | -43
- C=C(O)OC=C(O)CC(O)F: CC(=O)OCC(=O)CC(O)F | -148 | -149
- C=C(O)OCC(O)=CC(O)F: CC(=O)OCC(=O)CC(O)F | -156 | -156
- C=C(O)C=CN=[N+]=[N-]: CC(=O)C=CN=[N+]=[N-] | -43 | -46
- O=C(C(O)OCF)C(F)(F)F: O=C(OCF)C(O)C(F)(F)F | -76 | -75
- OC(OCF)=C(O)C(F)(F)F: O=C(OCF)C(O)C(F)(F)F | -101 | -101